# Enthalpies of isomers of C8H5FN4O, calculated (gas phase, 298.15 K, machine-learned potential, ±0.2 kcal/mol)

isomer: enthalpy above the lowest of these (kcal/mol)
- Fc1ccc(/C=N\c2nnco2)cn1: 7.1
- Fc1ccc(/C=N/c2nnco2)cn1: 0.0